Bond dissociation enthalpies, computed (gas phase, 298.15 K, some bonds left out, ±2 kJ/mol)

CC(=O)OCOC(=O)C(N)C(C)=O:

bond,radicals formed,bond dissociation enthalpy (kJ/mol)
N-H,CC(=O)OCOC(=O)C([NH])C(C)=O + [H],431.6
C-H,CC(=O)O[CH]OC(=O)C(N)C(C)=O + [H],426.6
C-H,[CH2]C(=O)OCOC(=O)C(N)C(C)=O + [H],412.3
C-O,C[C]=O + CC(=O)C(N)C(=O)OC[O],407.2
C-O,CC(=O)OC[O] + CC(=O)C(N)[C]=O,406.5
C-C,[CH3] + CC(=O)C(N)C(=O)OCO[C]=O,405.5
C-H,[CH2]C(=O)C(N)C(=O)OCOC(C)=O + [H],402.7
C-O,CC([O])=O + [CH2]OC(=O)C(N)C(C)=O,378.0
C-C,CC(=O)OCOC(=O)C(N)[C]=O + [CH3],360.0
C-N,CC(=O)[CH]C(=O)OCOC(C)=O + [NH2],331.9
C-H,CC(=O)OCOC(=O)[C](N)C(C)=O + [H],298.4
C-C,CC(=O)OCOC(=O)[CH]N + C[C]=O,261.4

CC(=O)OCOC(=O)C(N)C(F)(F)F:

bond,radicals formed,bond dissociation enthalpy (kJ/mol)
C-F,CC(=O)OCOC(=O)C(N)[C](F)F + [F],531.4
N-H,CC(=O)OCOC(=O)C([NH])C(F)(F)F + [H],438.3
C-H,CC(=O)O[CH]OC(=O)C(N)C(F)(F)F + [H],424.9
C-H,[CH2]C(=O)OCOC(=O)C(N)C(F)(F)F + [H],412.9
C-O,C[C]=O + NC(C(=O)OC[O])C(F)(F)F,406.3
C-O,CC(=O)OC[O] + NC([C]=O)C(F)(F)F,406.1
C-C,[CH3] + NC(C(=O)OCO[C]=O)C(F)(F)F,401.1
C-O,[CH2]OC(C)=O + NC(C([O])=O)C(F)(F)F,385.3
C-O,CC([O])=O + [CH2]OC(=O)C(N)C(F)(F)F,377.0
C-N,CC(=O)OCOC(=O)[CH]C(F)(F)F + [NH2],363.2
C-H,CC(=O)OCOC(=O)[C](N)C(F)(F)F + [H],345.3
C-C,CC(=O)OCO[C]=O + N[CH]C(F)(F)F,344.5
C-C,CC(=O)OCOC(=O)[CH]N + F[C](F)F,320.1

CC(=O)OCOC(=O)C(N)C(N)=O:

bond,radicals formed,bond dissociation enthalpy (kJ/mol)
N-H,CC(=O)OCOC(=O)C(N)C([NH])=O + [H],487.2
N-H,CC(=O)OCOC(=O)C([NH])C(N)=O + [H],431.4
C-N,CC(=O)OCOC(=O)C(N)[C]=O + [NH2],425.7
C-H,CC(=O)O[CH]OC(=O)C(N)C(N)=O + [H],424.9
C-O,CC(=O)OC[O] + NC(=O)C(N)[C]=O,409.3
C-H,[CH2]C(=O)OCOC(=O)C(N)C(N)=O + [H],408.3
C-C,[CH3] + NC(=O)C(N)C(=O)OCO[C]=O,404.0
C-O,C[C]=O + NC(=O)C(N)C(=O)OC[O],404.0
C-O,[CH2]OC(C)=O + NC(=O)C(N)C([O])=O,383.0
C-O,CC([O])=O + [CH2]OC(=O)C(N)C(N)=O,378.5
C-N,CC(=O)OCOC(=O)[CH]C(N)=O + [NH2],332.4
C-C,CC(=O)OCO[C]=O + N[CH]C(N)=O,316.4
C-H,CC(=O)OCOC(=O)[C](N)C(N)=O + [H],300.6
C-C,CC(=O)OCOC(=O)[CH]N + N[C]=O,283.8

CC(=O)OCOC(=O)C(N)CO:

bond,radicals formed,bond dissociation enthalpy (kJ/mol)
O-H,CC(=O)OCOC(=O)C(N)C[O] + [H],454.8
N-H,CC(=O)OCOC(=O)C([NH])CO + [H],427.2
C-H,CC(=O)O[CH]OC(=O)C(N)CO + [H],426.6
C-H,[CH2]C(=O)OCOC(=O)C(N)CO + [H],412.0
C-O,[CH2]C(N)C(=O)OCOC(C)=O + [OH],404.1
C-O,CC(=O)OC[O] + NC([C]=O)CO,403.7
C-O,C[C]=O + NC(CO)C(=O)OC[O],403.3
C-C,[CH3] + NC(CO)C(=O)OCO[C]=O,401.5
C-H,CC(=O)OCOC(=O)C(N)[CH]O + [H],395.8
C-O,CC([O])=O + [CH2]OC(=O)C(N)CO,374.9
C-C,CC(=O)OCO[C]=O + N[CH]CO,367.2
C-N,CC(=O)OCOC(=O)[CH]CO + [NH2],344.8
C-H,CC(=O)OCOC(=O)[C](N)CO + [H],332.6
C-C,CC(=O)OCOC(=O)[CH]N + [CH2]O,288.9

CC(=O)OCOC(=O)C(N)Cl:

bond,radicals formed,bond dissociation enthalpy (kJ/mol)
N-H,CC(=O)OCOC(=O)C([NH])Cl + [H],445.5
C-H,CC(=O)O[CH]OC(=O)C(N)Cl + [H],423.0
C-H,[CH2]C(=O)OCOC(=O)C(N)Cl + [H],411.3
C-O,CC(=O)OC[O] + NC(Cl)[C]=O,407.7
C-O,C[C]=O + NC(Cl)C(=O)OC[O],403.6
C-C,[CH3] + NC(Cl)C(=O)OCO[C]=O,401.4
C-O,[CH2]OC(C)=O + NC(Cl)C([O])=O,388.5
C-O,CC([O])=O + [CH2]OC(=O)C(N)Cl,375.4
C-C,CC(=O)OCO[C]=O + N[CH]Cl,362.7
C-H,CC(=O)OCOC(=O)[C](N)Cl + [H],350.9
C-N,CC(=O)OCOC(=O)[CH]Cl + [NH2],348.4
C-Cl,CC(=O)OCOC(=O)[CH]N + [Cl],274.3

CC(=O)OCOC(=O)C(N)OC(C)=O:

bond,radicals formed,bond dissociation enthalpy (kJ/mol)
N-H,CC(=O)OCOC(=O)C([NH])OC(C)=O + [H],435.4
C-H,CC(=O)O[CH]OC(=O)C(N)OC(C)=O + [H],429.4
C-O,CC(=O)OCOC(=O)C(N)[O] + C[C]=O,426.1
C-H,[CH2]C(=O)OC(N)C(=O)OCOC(C)=O + [H],415.2
C-H,[CH2]C(=O)OCOC(=O)C(N)OC(C)=O + [H],414.9
C-O,CC(=O)OC[O] + CC(=O)OC(N)[C]=O,411.6
C-O,C[C]=O + CC(=O)OC(N)C(=O)OC[O],407.2
C-C,[CH3] + CC(=O)OC(N)C(=O)OCO[C]=O,402.9
C-C,CC(=O)OCOC(=O)C(N)O[C]=O + [CH3],395.4
C-O,[CH2]OC(C)=O + CC(=O)OC(N)C([O])=O,385.3
C-O,CC([O])=O + [CH2]OC(=O)C(N)OC(C)=O,382.1
C-C,CC(=O)OCO[C]=O + CC(=O)O[CH]N,372.2
C-N,CC(=O)O[CH]C(=O)OCOC(C)=O + [NH2],354.8
C-H,CC(=O)OCOC(=O)[C](N)OC(C)=O + [H],352.6
C-O,CC(=O)OCOC(=O)[CH]N + CC([O])=O,302.4

CC(=O)OCOC(=O)C(N)[N+](=O)[O-]:

bond,radicals formed,bond dissociation enthalpy (kJ/mol)
N-H,CC(=O)OCOC(=O)C([NH])[N+](=O)[O-] + [H],440.8
C-H,CC(=O)O[CH]OC(=O)C(N)[N+](=O)[O-] + [H],425.4
C-H,[CH2]C(=O)OCOC(=O)C(N)[N+](=O)[O-] + [H],416.2
C-O,CC(=O)OC[O] + NC([C]=O)[N+](=O)[O-],410.9
C-O,C[C]=O + NC(C(=O)OC[O])[N+](=O)[O-],406.9
C-C,[CH3] + NC(C(=O)OCO[C]=O)[N+](=O)[O-],406.7
C-O,[CH2]OC(C)=O + NC(C([O])=O)[N+](=O)[O-],392.8
C-N,CC(=O)OCOC(=O)[CH][N+](=O)[O-] + [NH2],379.8
C-O,CC([O])=O + [CH2]OC(=O)C(N)[N+](=O)[O-],377.0
C-H,CC(=O)OCOC(=O)[C](N)[N+](=O)[O-] + [H],345.0
C-C,CC(=O)OCO[C]=O + N[CH][N+](=O)[O-],308.5
C-N,CC(=O)OCOC(=O)[CH]N + O=[N+][O-],169.1

CC(C)(C)C(N)C(=O)OCC#N:

bond,radicals formed,bond dissociation enthalpy (kJ/mol)
C-C,[CH2]OC(=O)C(N)C(C)(C)C + [C]#N,479.4
C-H,[CH2]C(C)(C)C(N)C(=O)OCC#N + [H],427.3
N-H,CC(C)(C)C([NH])C(=O)OCC#N + [H],423.5
C-O,CC(C)(C)C(N)[C]=O + N#CC[O],417.1
C-H,CC(C)(C)C(N)C(=O)O[CH]C#N + [H],379.7
C-C,CC(C)(C)[CH]N + N#CCO[C]=O,371.8
C-C,[CH3] + C[C](C)C(N)C(=O)OCC#N,362.2
C-N,CC(C)(C)[CH]C(=O)OCC#N + [NH2],337.2
C-H,CC(C)(C)[C](N)C(=O)OCC#N + [H],335.0